# Bond dissociation enthalpy by substituent (computed, gas phase, 298.15 K, machine-learned potential, ±0.4 kcal/mol)

substituent   molecule        product                  bond dissociation enthalpy (kcal/mol)
vinyl         C=CCC[SiH3]     C=C[CH]C[SiH3] + [H]     83.0
isopropenyl   C=C(C)CC[SiH3]  C=C(C)[CH]C[SiH3] + [H]  84.7
amino         NCC[SiH3]       N[CH]C[SiH3] + [H]       91.1
carbamoyl     NC(=O)CC[SiH3]  NC(=O)[CH]C[SiH3] + [H]  91.3
methoxy       COCC[SiH3]      CO[CH]C[SiH3] + [H]      94.0
chloromethyl  [SiH3]CCCCl     [SiH3]C[CH]CCl + [H]     96.0
bromo         [SiH3]CCBr      [SiH3]C[CH]Br + [H]      97.1
H             CC[SiH3]        [CH2]C[SiH3] + [H]       98.8